## Interaction energies of C[C@@H](N)C(F)F and N#Cc1ccccc1, N···C, computed (gas phase, molecules kept rigid in the shapes that they have in contact, zero with the same shapes far apart, from a machine-learned potential, ±0.4 kJ/mol)

distance (Å): energy (kJ/mol)
2.96: -21
3.16: -29
3.36: -31
3.56: -30
3.76: -27
4.06: -22
4.36: -18
4.86: -12
5.36: -8
6.36: -4
7.36: -2
9.36: -1